# Calculated bonds broken and formed (gas phase, 298.15 K, bond dissociation enthalpies in kcal/mol, machine-learned potential, ±0.6 kcal/mol)

C=COCC(=C)[Si](C)(C)C + [H][H] → C=COC + C=C[Si](C)(C)C
Broken: C-C in C=COCC(=C)[Si](C)(C)C 90.8, H-H in [H][H] 104.1
Formed: C-H in C=COC 98.5, C-H in C=C[Si](C)(C)C 101.6
ΔH = 194.9 - 200.1 = -5.2 kcal/mol

O=C(CNOCC(=O)c1cnc2cccnc2c1)Nc1nnsn1 + C → CNOCC(=O)c1cnc2cccnc2c1 + CC(=O)Nc1nnsn1
Broken: N-C in O=C(CNOCC(=O)c1cnc2cccnc2c1)Nc1nnsn1 70.8, C-H in C 104.7
Formed: N-C in CNOCC(=O)c1cnc2cccnc2c1 71.0, C-H in CC(=O)Nc1nnsn1 98.2
ΔH = 175.5 - 169.2 = 6.3 kcal/mol

CC(C)C1CC(=O)N(C=O)C1 + BrBr → O=CBr + CC(C)C1CC(=O)N(Br)C1
Broken: C-N in CC(C)C1CC(=O)N(C=O)C1 101.4, Br-Br in BrBr 46.0
Formed: C-Br in O=CBr 67.7, N-Br in CC(C)C1CC(=O)N(Br)C1 54.8
ΔH = 147.4 - 122.5 = 24.9 kcal/mol